Reaction energies (computed, gas phase, 298.15 K, from a machine-learned potential, ±0.6 kcal/mol):

reaction: heat of reaction (kcal/mol); ΔG (kcal/mol)
- C#Cc1nn(C)nc1S + ClCl = C#Cc1nn(CCl)nc1S + Cl: -25.7; -24.6